Acidities of O=c1cc(O)oc2ccccc12 (computed, isolated molecules, 298.15 K, ±2 kJ/mol)

ion formed: atom; deprotonation enthalpy (kJ/mol)
O=c1cc([O-])oc2ccccc12: O; 1328